**Reaction enthalpies from bond strengths (computed, isolated molecules, 298.15 K, bond dissociation enthalpies in kJ/mol, ±2 kJ/mol)**

CC(C)C(C)CS + CCl -> CS + CC(C)C(C)CCl: ΔH -5.9 kJ/mol
  broken: S-C in CC(C)C(C)CS 312.4, C-Cl in CCl 349.7
  formed: S-C in CS 311.1, C-Cl in CC(C)C(C)CCl 356.9